## Computed reaction enthalpies from bond strengths (gas phase, 298.15 K, bond dissociation enthalpies in kcal/mol, from a machine-learned potential, ±0.5 kcal/mol)

O=CC1CCCCC1CO + water, O -> OCO + formylcyclohexane, O=CC1CCCCC1: ΔH 7.1 kcal/mol
  broken: C-C in O=CC1CCCCC1CO 86.6, O-H in water, O 118.6
  formed: C-O in OCO 98.7, C-H in formylcyclohexane, O=CC1CCCCC1 99.4